Calculated vibrations (gas phase, harmonic)

CC(C)(C)[C@@](N)(O)CB(O)O, C6H16BNO3:

Vibrational wavenumbers, cm⁻¹: 51, 78, 98, 143, 221, 241, 248, 272, 298, 306, 319, 344, 372, 378, 382, 416, 449, 464, 498, 504, 539, 586, 626, 750, 805, 843, 861, 918, 949, 952, 954, 963, 1010, 1023, 1030, 1035, 1069, 1082, 1169, 1223, 1237, 1262, 1270, 1280, 1327, 1376, 1397, 1402, 1406, 1429, 1444, 1468, 1491, 1495, 1501, 1515, 1516, 1532, 1637, 3030, 3034, 3035, 3043, 3098, 3102, 3109, 3119, 3122, 3131, 3141, 3492, 3503, 3588, 3798, 3849
Zero-point energy: 148.2 kcal/mol
Entropy at 298.15 K (vibrations below 60 cm^-1 counted as 60): 457.0 J/(mol K)
Rotational constants (GHz): 1.913, 0.679, 0.632

Oc1cccc(/C=N/c2ccnnn2)c1, C10H8N4O:

Vibrational wavenumbers, cm⁻¹: 32, 56, 68, 120, 166, 217, 244, 282, 312, 350, 363, 415, 455, 513, 533, 554, 570, 610, 674, 686, 696, 785, 801, 810, 871, 891, 895, 911, 986, 993, 996, 1004, 1007, 1015, 1030, 1083, 1101, 1159, 1174, 1194, 1203, 1274, 1305, 1310, 1354, 1360, 1407, 1416, 1495, 1538, 1573, 1609, 1644, 1655, 1672, 3085, 3182, 3187, 3201, 3201, 3214, 3225, 3840
Zero-point energy: 106.6 kcal/mol
Entropy at 298.15 K (vibrations below 60 cm^-1 counted as 60): 458.2 J/(mol K)
Rotational constants (GHz): 1.955, 0.244, 0.221

Oc1cccc(/C=N\c2ccnnn2)c1, C10H8N4O:

Vibrational wavenumbers, cm⁻¹: 25, 33, 62, 124, 141, 220, 234, 297, 344, 379, 413, 430, 451, 521, 535, 539, 565, 625, 683, 692, 710, 771, 802, 813, 839, 878, 891, 910, 975, 989, 994, 998, 1004, 1010, 1015, 1085, 1102, 1158, 1178, 1191, 1211, 1267, 1300, 1308, 1355, 1360, 1409, 1438, 1494, 1539, 1564, 1601, 1648, 1653, 1717, 3117, 3185, 3199, 3199, 3200, 3214, 3220, 3830
Zero-point energy: 106.7 kcal/mol
Entropy at 298.15 K (vibrations below 60 cm^-1 counted as 60): 456.0 J/(mol K)
Rotational constants (GHz): 1.073, 0.432, 0.352